**Conformers, computed (isolated molecules, atoms numbered as in the SMILES, hydrogens last, ±0.004 eV)**

CS[C@]12CCC[C@](Cl)(/C=C\c3ccccc3)C[C@H]1C2

conformer: shape | relative energy (eV)
1: C1-S2-C3-C4 -75°; C6-C7-C9-C10 25°; C9-C10-C11-C12 60° | 0.000
2: C1-S2-C3-C4 -75°; C6-C7-C9-C10 -158°; C9-C10-C11-C12 131° | 0.102
3: C1-S2-C3-C4 -75°; C6-C7-C9-C10 -84°; C9-C10-C11-C12 -99° | 0.105
4: C1-S2-C3-C4 -76°; C6-C7-C9-C10 -14°; C9-C10-C11-C12 -90° | 0.110
5: C1-S2-C3-C4 -75°; C6-C7-C9-C10 28°; C9-C10-C11-C12 61° | 0.127

CS[C@]12CCC[C@H](/N=N/c3cncs3)[C@@H]1C[C@H](S(C)(=O)=O)[C@H]2O

1: C1-S2-C3-C4 -76°; C6-C7-N8-N9 17°; N8-N9-C10-C11 -179°; C16-C17-S18-C19 164°; C17-C22-O23-H44 -175°; S2 on C3 axial; C22 on C3 equatorial; N8 on C7 axial; C16 on C15 equatorial | 0.000
2: C1-S2-C3-C4 -58°; C6-C7-N8-N9 154°; N8-N9-C10-C11 -14°; C16-C17-S18-C19 -60°; C17-C22-O23-H44 -67°; S2 on C3 axial; C22 on C3 equatorial; N8 on C7 axial; C16 on C15 equatorial | 0.075
3: C1-S2-C3-C4 -179°; C6-C7-N8-N9 165°; N8-N9-C10-C11 178°; C16-C17-S18-C19 68°; C17-C22-O23-H44 -69°; S2 on C3 axial; C22 on C3 equatorial; N8 on C7 axial; C16 on C15 equatorial | 0.077
4: C1-S2-C3-C4 -64°; C6-C7-N8-N9 118°; N8-N9-C10-C11 -179°; C16-C17-S18-C19 -56°; C17-C22-O23-H44 -67° | 0.096
5: C1-S2-C3-C4 -63°; C6-C7-N8-N9 106°; N8-N9-C10-C11 180°; C16-C17-S18-C19 -57°; C17-C22-O23-H44 -67° | 0.096

CS[C@]12CCC[C@H](/N=N/c3cncs3)[C@@H]1C[C@H](S(C)(=O)=O)[C@@H]2O

1: C1-S2-C3-C4 -48°; C6-C7-N8-N9 157°; N8-N9-C10-C11 178°; C16-C17-S18-C19 -60°; C17-C22-O23-H44 45°; S2 on C3 axial; C22 on C3 equatorial; N8 on C7 axial; C16 on C15 equatorial; hydrogen bond O23-H···O21 1.99 Å | 0.000
2: C1-S2-C3-C4 -41°; C6-C7-N8-N9 159°; N8-N9-C10-C11 179°; C16-C17-S18-C19 169°; C17-C22-O23-H44 -57°; S2 on C3 axial; C22 on C3 equatorial; N8 on C7 axial; C16 on C15 equatorial; hydrogen bond O23-H···O21 2.13 Å | 0.025
3: C1-S2-C3-C4 -48°; C6-C7-N8-N9 22°; N8-N9-C10-C11 20°; C16-C17-S18-C19 -60°; C17-C22-O23-H44 46°; S2 on C3 axial; C22 on C3 equatorial; N8 on C7 axial; C16 on C15 equatorial; hydrogen bond O23-H···O20 1.99 Å | 0.134
4: C1-S2-C3-C4 -55°; C6-C7-N8-N9 117°; N8-N9-C10-C11 -179°; C16-C17-S18-C19 -61°; C17-C22-O23-H44 45°; hydrogen bond O23-H···O21 1.99 Å | 0.203

CS[C@]12CCC[C@H](/N=N/c3cncs3)[C@@H]1C[C@@H](S(C)(=O)=O)[C@H]2O

1: C1-S2-C3-C4 -60°; C6-C7-N8-N9 143°; N8-N9-C10-C11 -13°; C16-C17-S18-C19 178°; C17-C22-O23-H44 23°; S2 on C3 axial; C22 on C3 equatorial; N8 on C7 axial; C16 on C15 equatorial; hydrogen bond O23-H···O21 1.90 Å | 0.000
2: C1-S2-C3-C4 17°; C6-C7-N8-N9 144°; N8-N9-C10-C11 179°; C16-C17-S18-C19 43°; C17-C22-O23-H44 -71°; S2 on C3 axial; C22 on C3 equatorial; N8 on C7 axial; C16 on C15 equatorial; hydrogen bond O23-H···O20 2.10 Å | 0.022
3: C1-S2-C3-C4 -66°; C6-C7-N8-N9 107°; N8-N9-C10-C11 2°; C16-C17-S18-C19 177°; C17-C22-O23-H44 17°; hydrogen bond O23-H···O21 1.88 Å | 0.173
4: C1-S2-C3-C4 -71°; C6-C7-N8-N9 117°; N8-N9-C10-C11 5°; C16-C17-S18-C19 -57°; C17-C22-O23-H44 -28°; hydrogen bond O23-H···O21 1.94 Å | 0.218

CS[C@]12CCC[C@@]1(C(=O)Oc1ccccc1[N+](=O)[O-])CCN2

1: C1-S2-C3-C4 -157°; C6-C7-C8-O9 155°; C7-C8-O10-C11 -179°; C8-O10-C11-C12 116°; C15-C16-N17-O18 -26° | 0.000
2: C1-S2-C3-C4 -67°; C6-C7-C8-O9 134°; C7-C8-O10-C11 180°; C8-O10-C11-C12 118°; C15-C16-N17-O18 -26° | 0.025
3: C1-S2-C3-C4 -169°; C6-C7-C8-O9 153°; C7-C8-O10-C11 -180°; C8-O10-C11-C12 88°; C15-C16-N17-O18 29° | 0.057
4: C1-S2-C3-C4 -166°; C6-C7-C8-O9 155°; C7-C8-O10-C11 179°; C8-O10-C11-C12 95°; C15-C16-N17-O18 -159° | 0.078
5: C1-S2-C3-C4 -58°; C6-C7-C8-O9 -30°; C7-C8-O10-C11 -179°; C8-O10-C11-C12 -119°; C15-C16-N17-O18 -152° | 0.079

CS[C@]12CCC[C@H]1C[C@H](C(=O)N[C@H]1CN1)CC2

1: C1-S2-C3-C4 -57°; C8-C9-C10-O11 -37°; C9-C10-N12-C13 6°; C10-N12-C13-C14 -154°; S2 on C3 axial; C4 on C3 equatorial; C6 on C7 axial; C10 on C9 equatorial | 0.000
2: C1-S2-C3-C4 -62°; C8-C9-C10-O11 -81°; C9-C10-N12-C13 -170°; C10-N12-C13-C14 -166°; S2 on C3 axial; C4 on C3 equatorial; C6 on C7 axial; C10 on C9 equatorial | 0.007
3: C1-S2-C3-C4 71°; C8-C9-C10-O11 -36°; C9-C10-N12-C13 6°; C10-N12-C13-C14 -152°; S2 on C3 axial; C4 on C3 equatorial; C6 on C7 axial; C10 on C9 equatorial | 0.014
4: C1-S2-C3-C4 169°; C8-C9-C10-O11 -46°; C9-C10-N12-C13 173°; C10-N12-C13-C14 117° | 0.017
5: C1-S2-C3-C4 -57°; C8-C9-C10-O11 0°; C9-C10-N12-C13 169°; C10-N12-C13-C14 166° | 0.039